**Bond dissociation enthalpies, calculated (gas phase, 298.15 K, from a machine-learned potential, ±2 kJ/mol)**

Cc1ccc(C2C=CCCC2)cc1:

bond: radicals formed | bond dissociation enthalpy (kJ/mol)
- C-H: Cc1ccc([C]2C=CCCC2)cc1 + [H] | 323
- C-H: Cc1ccc(C2C=C[CH]CC2)cc1 + [H] | 351
- C-C: Cc1cc[c]cc1 + [CH]1C=CCCC1 | 364
- C-H: [CH2]c1ccc(C2C=CCCC2)cc1 + [H] | 373
- C-H: Cc1ccc(C2C=CC[CH]C2)cc1 + [H] | 413
- C-H: Cc1ccc(C2[CH]CCC=C2)cc1 + [H] | 416
- C-C: [CH3] + [c]1ccc(C2C=CCCC2)cc1 | 432
- C-H: Cc1ccc(C2C=[C]CCC2)cc1 + [H] | 456
- C-H: Cc1ccc(C2[C]=CCCC2)cc1 + [H] | 459
- C-H: Cc1[c]cc(C2C=CCCC2)cc1 + [H] | 470
- C-H: Cc1c[c]c(C2C=CCCC2)cc1 + [H] | 470

O=C(O)c1cc(F)cc(S)c1:

- S-H: O=C(O)c1cc(F)cc([S])c1 + [H] | 342
- C-S: O=C(O)c1c[c]cc(F)c1 + [SH] | 368
- C-C: O=[C]O + Fc1c[c]cc(S)c1 | 444
- C-O: O=[C]c1cc(F)cc(S)c1 + [OH] | 460
- O-H: [O]C(=O)c1cc(F)cc(S)c1 + [H] | 461
- C-H: O=C(O)c1[c]c(S)cc(F)c1 + [H] | 481
- C-H: O=C(O)c1cc(F)[c]c(S)c1 + [H] | 484
- C-H: O=C(O)c1[c]c(F)cc(S)c1 + [H] | 490
- C-F: O=C(O)c1c[c]cc(S)c1 + [F] | 528

CC(=O)OC(=O)CC(=O)CO:

- C-H: CC(=O)OC(=O)CC(=O)[CH]O + [H] | 337
- C-C: [CH2]C(=O)OC(C)=O + O=[C]CO | 339
- C-C: CC(=O)O[C]=O + [CH2]C(=O)CO | 346
- C-C: CC(=O)OC(=O)C[C]=O + [CH2]O | 348
- C-O: [CH2]C(=O)CC(=O)OC(C)=O + [OH] | 375
- C-O: CC([O])=O + O=[C]CC(=O)CO | 380
- C-O: C[C]=O + [O]C(=O)CC(=O)CO | 388
- C-H: CC(=O)OC(=O)[CH]C(=O)CO + [H] | 390
- C-C: [CH3] + O=[C]OC(=O)CC(=O)CO | 391
- C-H: [CH2]C(=O)OC(=O)CC(=O)CO + [H] | 413
- O-H: CC(=O)OC(=O)CC(=O)C[O] + [H] | 450

CCC(=O)C1CC1:

- C-C: [CH2]C + O=[C]C1CC1 | 354
- C-C: [CH3] + [CH2]C(=O)C1CC1 | 354
- C-H: C[CH]C(=O)C1CC1 + [H] | 382
- C-C: CC[C]=O + [CH]1CC1 | 400
- C-H: [CH2]CC(=O)C1CC1 + [H] | 425
- C-H: CCC(=O)[C]1CC1 + [H] | 444
- C-H: CCC(=O)C1[CH]C1 + [H] | 458